# Calculated electron affinities of radicals (isolated molecules, 298.15 K, machine-learned potential, ±0.6 kcal/mol)

radical	anion	electron affinity (kcal/mol)
Cc1oc([N]C2CCCC(C(C)(C)C)S2)nc1C=CN	Cc1oc([N-]C2CCCC(C(C)(C)C)S2)nc1C=CN	46.8
Cc1oc(NC2CCCC(C(C)(C)C)S2)nc1C=C[NH]	Cc1oc(NC2CCCC(C(C)(C)C)S2)nc1C=C[NH-]	30.5
[NH]Cc1cccc(NC(=O)CCl)c1	[NH-]Cc1cccc(NC(=O)CCl)c1	29.4
NCc1cccc([N]C(=O)CCl)c1	NCc1cccc([N-]C(=O)CCl)c1	69.5
NCc1cccc(NC(=O)[CH]Cl)c1	NCc1cccc(NC(=O)[CH-]Cl)c1	49.7
[C]#CC1COC(CO)C1	[C-]#CC1COC(CO)C1	74.0
C#CC1COC(C[O])C1	C#CC1COC(C[O-])C1	51.9
[C]#CCCC[N+](C)(C)[O-]	[C-]#CCCC[N+](C)(C)[O-]	74.3
[O]C(O)COC(F)(F)F	[O-]C(O)COC(F)(F)F	69.7